## Calculated geometry (gas phase, Å, at the energy minimum)

19
C4H9NO4S
H -0.478 2.110 -1.875
O -0.330 -1.665 -0.467
O 1.873 0.593 -0.846
C -1.350 0.391 0.812
N -0.640 1.400 0.085
H 0.657 -0.710 2.762
C 0.951 0.593 -1.624
H 1.296 -2.082 1.820
H 1.529 -0.423 1.204
H -1.498 0.700 1.846
H 1.947 -0.173 -2.999
C 0.871 -1.082 1.763
S -0.646 -1.270 0.881
H -2.331 0.208 0.369
C -0.414 1.167 -1.327
H 0.225 1.657 0.540
O 1.046 0.154 -2.882
H -1.170 0.500 -1.733
O -1.539 -2.069 1.670

Structure: CS(=O)(=O)CNCC(=O)O

23
C6H13NO2S
H -0.638 2.107 0.135
O 3.335 -1.103 0.973
S 2.647 -0.691 -0.215
H 1.611 -2.798 -0.381
H 0.559 -0.608 0.857
H 1.479 0.907 0.964
H -1.256 0.774 2.127
H -3.981 0.557 0.668
C -1.956 0.215 1.522
O 3.293 0.178 -1.159
C 2.093 -2.124 -1.082
H -2.090 -0.501 -0.567
C -1.860 0.372 0.028
H 1.415 -1.807 -1.868
C 1.141 0.112 0.285
H 2.987 -2.581 -1.499
C -3.001 0.996 0.778
H -2.231 -0.750 1.920
N 0.417 0.554 -0.883
C -0.815 1.274 -0.562
H -1.183 1.702 -1.495
H -2.993 2.070 0.887
H 1.030 1.144 -1.432

Structure: CS(=O)(=O)CNCC1CC1

14
C3H8BrNS
H 0.641 1.350 -1.303
C -0.887 0.535 -0.207
H -1.347 1.380 0.314
H 2.341 1.337 0.293
Br 0.785 2.975 1.371
S -1.160 -0.892 0.854
C 1.312 1.184 0.587
H 0.434 -1.983 -0.574
C -0.589 -2.181 -0.266
H -0.628 -3.120 0.279
H -1.401 0.383 -1.154
H 1.217 0.513 1.432
N 0.519 0.767 -0.488
H -1.237 -2.246 -1.138

Structure: CSCNCBr

17
C4H8F3NS
F 1.993 1.122 2.632
C -1.444 -0.567 -0.187
F 0.163 2.241 2.446
H -0.221 1.023 -0.504
F 1.540 2.158 0.792
H -0.151 -0.296 2.106
H 0.665 -1.923 -2.933
H -0.646 -0.735 -2.969
H -2.000 -0.988 0.649
H -2.156 -0.204 -0.926
S -0.550 -1.986 -0.910
N -0.656 0.546 0.275
C 0.337 0.195 1.265
H 1.125 -0.469 0.898
C 0.142 -1.165 -2.355
H 0.857 -0.394 -2.072
C 1.002 1.440 1.792

Structure: CSCNCC(F)(F)F

21
C6H13NS
S 2.912 -1.147 1.081
H 0.870 -2.226 0.459
C -1.493 0.909 -0.519
N 0.543 -0.195 0.208
H -2.502 0.516 -2.453
H -3.380 1.696 -1.382
C 2.173 -1.124 2.723
H 1.759 -1.556 -0.914
C -1.181 2.017 -1.486
C -2.448 1.217 -1.633
C -0.675 -0.346 -0.578
H 1.407 -0.356 2.771
C 1.414 -1.348 0.108
H -0.397 1.838 -2.208
H 2.965 -0.899 3.431
H -1.238 -1.187 -0.166
H -0.468 -0.586 -1.634
H -1.791 1.208 0.476
H 1.046 0.629 -0.100
H 1.746 -2.096 2.961
H -1.262 3.037 -1.144

Structure: CSCNCC1CC1

16
C4H9NOS
C -0.775 0.179 1.365
H -0.914 -0.155 2.398
H 1.753 1.237 -2.424
H 0.178 0.720 -1.811
O -2.555 0.628 -0.163
C 1.226 0.441 -1.904
S 2.000 0.259 -0.287
C 0.997 -1.139 0.337
C -2.038 0.844 0.907
H 1.447 -1.389 1.298
H -2.470 1.580 1.605
H 1.140 -1.982 -0.336
H -0.011 0.972 1.388
H -0.883 -0.802 -0.391
H 1.317 -0.479 -2.478
N -0.412 -0.913 0.498

Structure: CSCNCC=O